Isomers (calculated, isolated molecules, 298.15 K):

C12H22N2O3S (±0.8 kcal/mol)

{"isomer": "CS[C@@H]1CON(C[C@@]2(/C=N/O)CCCCCO2)C1", "relative_enthalpy_kcal_per_mol": 92.4}
{"isomer": "CO[C@@H]1NC[C@H]1/C(=N\\C1CCCCC1)S(C)(=O)=O", "relative_enthalpy_kcal_per_mol": 45.6}
{"isomer": "CC[C@@H](C)[C@@]1(OC)N[C@H]2S[C@@]2(C(C)=O)[C@@H](N)CO1", "relative_enthalpy_kcal_per_mol": 26.5}
{"isomer": "CC(=O)N[C@@]1(N(C)[C@H]2COCSC2)CCCCO1", "relative_enthalpy_kcal_per_mol": 14.5}
{"isomer": "CC(=O)[C@@H]1CC[C@H](NS(=O)(=O)[C@H]2CCCCN2)C1", "relative_enthalpy_kcal_per_mol": 0.7}
{"isomer": "CC(C)(C)/C=C/N1CC[C@@H](C(N)=O)[C@@H]1S(C)(=O)=O", "relative_enthalpy_kcal_per_mol": 0.0}

C7H13N (±0.18 kcal/mol)

{"isomer": "C1C[C@@H]2CCN[C@H]2C1", "relative_enthalpy_kcal_per_mol": 11.0}
{"isomer": "C1C[C@@H]2CCN[C@@H]2C1", "relative_enthalpy_kcal_per_mol": 0.0}

C15H23N5O3S (±0.3 kcal/mol)

{"isomer": "Cc1cnnn1[C@@H](O[C@H]1CCc2ccn(C(C)(C)C)c21)S(N)(=O)=O", "relative_enthalpy_kcal_per_mol": 4.0}
{"isomer": "Cc1cnnn1[C@@H](O[C@@H]1CCc2ccn(C(C)(C)C)c21)S(N)(=O)=O", "relative_enthalpy_kcal_per_mol": 0.0}

C19H35N2OPS (±0.3 kcal/mol)

{"isomer": "CP(C)[C@@H]1CC[C@@]2(CC[C@@]34COCN[C@H]3CSC4)NCCCC[C@H]12", "relative_enthalpy_kcal_per_mol": 6.0}
{"isomer": "CP(C)[C@@H]1CC[C@@]2(CC[C@@]34COCN[C@H]3CSC4)NCCCC[C@@H]12", "relative_enthalpy_kcal_per_mol": 3.8}
{"isomer": "CP(C)[C@@H]1CC[C@@]2(CC[C@]34COCN[C@@H]3CSC4)NCCCC[C@@H]12", "relative_enthalpy_kcal_per_mol": 3.1}
{"isomer": "CP(C)[C@@H]1CC[C@@]2(CC[C@@]34COCN[C@@H]3CSC4)NCCCC[C@H]12", "relative_enthalpy_kcal_per_mol": 0.0}